Relaxed molecules: calculated positions (Å); atoms in the order of the SMILES, hydrogens last

Fc1ccc(-c2cccc(/C=C\[C@@H]3CO3)c2)cc1

{"atoms": ["F", "C", "C", "C", "C", "C", "C", "C", "C", "C", "C", "C", "C", "C", "O", "C", "C", "C", "H", "H", "H", "H", "H", "H", "H", "H", "H", "H", "H", "H", "H"],
 "positions": [[5.353, 1.839, -0.606], [4.203, 1.145, -0.578], [3.143, 1.636, 0.161], [1.957, 0.912, 0.186], [1.829, -0.289, -0.519], [0.564, -1.053, -0.484], [0.56, -2.449, -0.529], [-0.64, -3.152, -0.517], [-1.849, -2.474, -0.444], [-1.869, -1.079, -0.365], [-3.151, -0.363, -0.278], [-3.381, 0.738, 0.452], [-2.395, 1.341, 1.373], [-2.672, 2.592, 2.076], [-1.788, 2.582, 0.954], [-0.659, -0.383, -0.41], [2.923, -0.745, -1.259], [4.116, -0.034, -1.294], [3.252, 2.561, 0.707], [1.126, 1.285, 0.77], [1.497, -2.988, -0.561], [-0.628, -4.232, -0.558], [-2.781, -3.024, -0.434], [-3.969, -0.772, -0.858], [-4.353, 1.213, 0.394], [-1.687, 0.655, 1.822], [-2.199, 2.784, 3.03], [-3.618, 3.091, 1.905], [-0.675, 0.699, -0.429], [2.836, -1.656, -1.835], [4.963, -0.376, -1.87]]}

Bonds of each atom but hydrogen, with their lengths:
F1: C2 1.343
C2: F1 1.343, C3 1.382, C18 1.382
C3: C2 1.382, C4 1.390, H19 1.080
C4: C3 1.390, C5 1.399, H20 1.082
C5: C4 1.399, C6 1.478, C17 1.397
C6: C5 1.478, C7 1.397, C16 1.396
C7: C6 1.397, C8 1.391, H21 1.081
C8: C7 1.391, C9 1.388, H22 1.081
C9: C8 1.388, C10 1.397, H23 1.082
C10: C9 1.397, C11 1.471, C16 1.397
C11: C10 1.471, C12 1.341, H24 1.083
C12: C11 1.341, C13 1.478, H25 1.083
C13: C12 1.478, C14 1.461, O15 1.444, H26 1.083
C14: C13 1.461, O15 1.428, H27 1.082, H28 1.083
O15: C13 1.444, C14 1.428
C16: C6 1.396, C10 1.397, H29 1.082
C17: C5 1.397, C18 1.389, H30 1.081
C18: C2 1.382, C17 1.389, H31 1.080

Angles: F1–C2–C3 119°, F1–C2–C18 119°, C3–C2–C18 122°, C2–C3–C4 119°, C3–C4–C5 121°, C4–C5–C6 121°, C4–C5–C17 118°, C6–C5–C17 121°, C5–C6–C7 121°, C5–C6–C16 120°, C7–C6–C16 119°, C6–C7–C8 120°, C7–C8–C9 120°, C8–C9–C10 120°, C9–C10–C11 120°, C9–C10–C16 119°, C11–C10–C16 121°, C10–C11–C12 126°, C11–C12–C13 124°, C12–C13–C14 122°, C12–C13–O15 117°, C14–C13–O15 59°, C13–C14–O15 60°, C13–O15–C14 61°, C6–C16–C10 121°, C5–C17–C18 121°, C2–C18–C17 119°

COC(=O)[C@@H](O)/C=C\N(C)C

{"atoms": ["C", "O", "C", "O", "C", "O", "C", "C", "N", "C", "C", "H", "H", "H", "H", "H", "H", "H", "H", "H", "H", "H", "H", "H"],
 "positions": [[-1.317, 1.596, 2.662], [-0.713, 0.651, 1.77], [-1.449, -0.433, 1.525], [-2.524, -0.653, 2.029], [-0.798, -1.361, 0.513], [-1.44, -2.614, 0.58], [-0.943, -0.764, -0.861], [-0.101, -0.054, -1.635], [1.173, 0.435, -1.43], [1.963, 0.622, -2.633], [1.951, -0.003, -0.294], [-0.604, 2.407, 2.753], [-1.503, 1.135, 3.629], [-2.256, 1.953, 2.249], [0.243, -1.493, 0.796], [-2.264, -2.469, 1.061], [-1.926, -0.935, -1.283], [-0.493, 0.243, -2.6], [1.34, 1.043, -3.418], [2.395, -0.318, -2.998], [2.775, 1.318, -2.426], [1.407, 0.186, 0.627], [2.214, -1.067, -0.351], [2.874, 0.573, -0.267]]}

Bonds of each atom but hydrogen, with their lengths:
C1: O2 1.433, H12 1.084, H13 1.087, H14 1.086
O2: C1 1.433, C3 1.333
C3: O2 1.333, O4 1.207, C5 1.520
O4: C3 1.207
C5: C3 1.520, O6 1.409, C7 1.505, H15 1.087
O6: C5 1.409, H16 0.965
C7: C5 1.505, C8 1.346, H17 1.083
C8: C7 1.346, N9 1.380, H18 1.083
N9: C8 1.380, C10 1.451, C11 1.445
C10: N9 1.451, H19 1.087, H20 1.097, H21 1.089
C11: N9 1.445, H22 1.086, H23 1.098, H24 1.088

Angles: C1–O2–C3 115°, O2–C3–O4 124°, O2–C3–C5 112°, O4–C3–C5 123°, C3–C5–O6 108°, C3–C5–C7 109°, O6–C5–C7 111°, C5–C7–C8 132°, C7–C8–N9 133°, C8–N9–C10 115°, C8–N9–C11 120°, C10–N9–C11 113°

C[Si](C)(C)[C@@H]1CC[C@@H](Cl)C1

{"atoms": ["C", "Si", "C", "C", "C", "C", "C", "C", "Cl", "C", "H", "H", "H", "H", "H", "H", "H", "H", "H", "H", "H", "H", "H", "H", "H", "H", "H"],
 "positions": [[0.477, -1.979, -1.86], [-0.132, -1.316, -0.221], [-1.99, -1.097, -0.289], [0.306, -2.504, 1.153], [0.678, 0.343, 0.113], [0.23, 1.019, 1.443], [-0.197, 2.449, 1.066], [0.511, 2.73, -0.247], [2.238, 3.139, 0.063], [0.421, 1.4, -0.978], [0.207, -1.311, -2.68], [0.048, -2.959, -2.074], [1.563, -2.083, -1.859], [-2.381, -0.683, 0.642], [-2.29, -0.435, -1.102], [-2.483, -2.058, -0.452], [-0.055, -2.145, 2.117], [-0.137, -3.486, 0.977], [1.386, -2.636, 1.229], [1.758, 0.179, 0.163], [-0.592, 0.495, 1.934], [1.058, 1.041, 2.148], [-1.272, 2.482, 0.87], [0.028, 3.187, 1.832], [0.108, 3.572, -0.8], [-0.598, 1.324, -1.375], [1.11, 1.33, -1.816]]}

Bonds of each atom but hydrogen, with their lengths:
C1: Si2 1.870, H11 1.092, H12 1.091, H13 1.091
Si2: C1 1.870, C3 1.872, C4 1.868, C5 1.876
C3: Si2 1.872, H14 1.091, H15 1.091, H16 1.092
C4: Si2 1.868, H17 1.090, H18 1.092, H19 1.091
C5: Si2 1.876, C6 1.558, C10 1.541, H20 1.094
C6: C5 1.558, C7 1.539, H21 1.091, H22 1.088
C7: C6 1.539, C8 1.518, H23 1.093, H24 1.087
C8: C7 1.518, Cl9 1.802, C10 1.520, H25 1.085
Cl9: C8 1.802
C10: C5 1.541, C8 1.520, H26 1.096, H27 1.087

Angles: C1–Si2–C3 109°, C1–Si2–C4 110°, C1–Si2–C5 109°, C3–Si2–C4 109°, C3–Si2–C5 109°, C4–Si2–C5 109°, Si2–C5–C6 114°, Si2–C5–C10 114°, C6–C5–C10 105°, C5–C6–C7 106°, C6–C7–C8 105°, C7–C8–Cl9 110°, C7–C8–C10 103°, Cl9–C8–C10 110°, C5–C10–C8 104°

C=C/C=C(/C(=O)CF)c1ccc(N)cc1

{"atoms": ["C", "C", "C", "C", "C", "O", "C", "F", "C", "C", "C", "C", "N", "C", "C", "H", "H", "H", "H", "H", "H", "H", "H", "H", "H", "H", "H"],
 "positions": [[4.142, -0.42, -0.01], [2.809, -0.283, -0.006], [2.123, 0.509, 0.993], [0.787, 0.686, 1.058], [0.259, 1.542, 2.166], [0.969, 2.06, 2.998], [-1.246, 1.729, 2.194], [-1.614, 2.534, 3.236], [-0.16, 0.078, 0.089], [-0.716, -1.181, 0.321], [-1.6, -1.755, -0.582], [-1.956, -1.08, -1.752], [-2.887, -1.626, -2.632], [-1.404, 0.181, -1.99], [-0.52, 0.746, -1.082], [4.648, -1.012, -0.757], [4.75, 0.063, 0.743], [2.21, -0.77, -0.765], [2.725, 0.999, 1.749], [-1.738, 0.761, 2.296], [-1.58, 2.179, 1.256], [-0.444, -1.724, 1.217], [-2.017, -2.734, -0.383], [-2.961, -2.628, -2.595], [-2.816, -1.292, -3.578], [-1.668, 0.718, -2.892], [-0.094, 1.72, -1.29]]}

Bonds of each atom but hydrogen, with their lengths:
C1: C2 1.340, H16 1.079, H17 1.082
C2: C1 1.340, C3 1.448, H18 1.083
C3: C2 1.448, C4 1.349, H19 1.084
C4: C3 1.349, C5 1.496, C9 1.485
C5: C4 1.496, O6 1.210, C7 1.517
O6: C5 1.210
C7: C5 1.517, F8 1.367, H20 1.091, H21 1.093
F8: C7 1.367
C9: C4 1.485, C10 1.396, C15 1.395
C10: C9 1.396, C11 1.388, H22 1.082
C11: C10 1.388, C12 1.397, H23 1.083
C12: C11 1.397, N13 1.393, C14 1.397
N13: C12 1.393, H24 1.005, H25 1.006
C14: C12 1.397, C15 1.387, H26 1.082
C15: C9 1.395, C14 1.387, H27 1.083

Angles: C1–C2–C3 122°, C2–C3–C4 125°, C3–C4–C5 117°, C3–C4–C9 123°, C5–C4–C9 119°, C4–C5–O6 123°, C4–C5–C7 116°, O6–C5–C7 121°, C5–C7–F8 111°, C4–C9–C10 121°, C4–C9–C15 121°, C10–C9–C15 118°, C9–C10–C11 121°, C10–C11–C12 120°, C11–C12–N13 121°, C11–C12–C14 119°, N13–C12–C14 121°, C12–C14–C15 121°, C9–C15–C14 121°